**Enthalpies of homolysis, calculated (isolated molecules, 298.15 K, from a machine-learned potential, ±0.4 kcal/mol)**

CSC(C)CCS:

bond	radicals formed	enthalpy of homolysis (kcal/mol)
C-S	C[S] + C[CH]CCS	72.5
C-S	methyl radical, [CH3] + CC([S])CCS	73.8
C-S	[CH2]CC(C)SC + sulfanyl radical, [SH]	75.5
C-C	C[CH]SC + [CH2]CS	81.8
C-C	CS[CH]CCS + methyl radical, [CH3]	82.6
C-C	[CH2]C(C)SC + [CH2]S	82.9
S-H	CSC(C)CC[S] + hydrogen atom, [H]	84.9
C-H	CS[C](C)CCS + hydrogen atom, [H]	92.6
C-H	[CH2]SC(C)CCS + hydrogen atom, [H]	93.5
C-H	CSC(C)C[CH]S + hydrogen atom, [H]	94.1
C-H	CSC(C)[CH]CS + hydrogen atom, [H]	97.5
C-H	[CH2]C(CCS)SC + hydrogen atom, [H]	100.7

2-dimethylaminothiophene, CN(C)c1cccs1:

bond	radicals formed	enthalpy of homolysis (kcal/mol)
C-N	methyl radical, [CH3] + C[N]c1cccs1	61.7
C-H	[CH2]N(C)c1cccs1 + hydrogen atom, [H]	90.6
C-N	C[N]C + [c]1cccs1	98.3
C-H	CN(C)c1c[c]cs1 + hydrogen atom, [H]	114.8
C-H	CN(C)c1[c]ccs1 + hydrogen atom, [H]	115.5
C-H	CN(C)c1cc[c]s1 + hydrogen atom, [H]	117.5

OCCCCl:

bond	radicals formed	enthalpy of homolysis (kcal/mol)
C-Cl	[CH2]CCO + chlorine atom, [Cl]	85.8
C-C	[CH2]O + [CH2]CCl	87.0
C-C	[CH2]CO + [CH2]Cl	89.6
C-H	O[CH]CCCl + hydrogen atom, [H]	95.0
C-O	hydroxyl radical, [OH] + [CH2]CCCl	95.1
C-H	OCC[CH]Cl + hydrogen atom, [H]	98.3
C-H	OC[CH]CCl + hydrogen atom, [H]	99.6
O-H	[O]CCCCl + hydrogen atom, [H]	105.2

CC(=CC(F)F)C(F)F:

bond	radicals formed	enthalpy of homolysis (kcal/mol)
C-H	[CH2]C(=CC(F)F)C(F)F + hydrogen atom, [H]	90.4
C-H	CC(=C[C](F)F)C(F)F + hydrogen atom, [H]	90.4
C-H	CC(=CC(F)F)[C](F)F + hydrogen atom, [H]	92.7
C-C	C[C]=CC(F)F + F[CH]F	100.7
C-C	[CH]=C(C)C(F)F + F[CH]F	104.0
C-F	CC(=C[CH]F)C(F)F + fluorine atom, [F]	104.1
C-C	methyl radical, [CH3] + FC(F)[C]=CC(F)F	104.2
C-F	CC([CH]F)=CC(F)F + fluorine atom, [F]	106.2
C-H	CC(=[C]C(F)F)C(F)F + hydrogen atom, [H]	112.7

NC1C=COC=C1:

bond	radicals formed	enthalpy of homolysis (kcal/mol)
C-N	amino radical, [NH2] + [CH]1C=COC=C1	62.3
C-H	N[C]1C=COC=C1 + hydrogen atom, [H]	73.8
N-H	[NH]C1C=COC=C1 + hydrogen atom, [H]	101.8
C-H	NC1C=[C]OC=C1 + hydrogen atom, [H]	113.0
C-H	NC1[C]=COC=C1 + hydrogen atom, [H]	113.3

CSc1ccnc(F)c1:

bond	radicals formed	enthalpy of homolysis (kcal/mol)
C-S	methyl radical, [CH3] + Fc1cc([S])ccn1	72.5
C-S	C[S] + Fc1c[c]ccn1	87.8
C-H	[CH2]Sc1ccnc(F)c1 + hydrogen atom, [H]	95.2
C-H	CSc1c[c]nc(F)c1 + hydrogen atom, [H]	108.8
C-H	CSc1[c]c(F)ncc1 + hydrogen atom, [H]	114.6
C-H	CSc1[c]cnc(F)c1 + hydrogen atom, [H]	114.6
C-F	CSc1c[c]ncc1 + fluorine atom, [F]	126.2